## Computed conformers (gas phase, atoms numbered as in the SMILES, hydrogens last, from a machine-learned potential, ±0.4 kJ/mol)

### Cc1ccc(/N=C/[C@H]2CCCc3occc32)c(N(C)C)c1

conformer: shape | relative energy (kJ/mol)
1: C4-C5-N6-C7 103°; N6-C7-C8-C9 116°; C5-C17-N18-C19 -67° | 0.0
2: C4-C5-N6-C7 -118°; N6-C7-C8-C9 -11°; C5-C17-N18-C19 -164° | 2.4
3: C4-C5-N6-C7 63°; N6-C7-C8-C9 -108°; C5-C17-N18-C19 -64° | 2.4
4: C4-C5-N6-C7 -115°; N6-C7-C8-C9 108°; C5-C17-N18-C19 -164° | 3.8
5: C4-C5-N6-C7 54°; N6-C7-C8-C9 2°; C5-C17-N18-C19 -64° | 5.2

### Cc1ccc(/N=C/c2cccc(C(N)=O)c2)nn1

1: C4-C5-N6-C7 -149°; N6-C7-C8-C9 -178°; C11-C12-C13-N14 -162°; C12-C13-N14-H28 173° | 0.0
2: C4-C5-N6-C7 -152°; N6-C7-C8-C9 -1°; C11-C12-C13-N14 161°; C12-C13-N14-H28 -22° | 1.5
3: C4-C5-N6-C7 151°; N6-C7-C8-C9 -3°; C11-C12-C13-N14 163°; C12-C13-N14-H28 -21° | 2.2
4: C4-C5-N6-C7 152°; N6-C7-C8-C9 1°; C11-C12-C13-N14 -20°; C12-C13-N14-H28 -22° | 2.3
5: C4-C5-N6-C7 155°; N6-C7-C8-C9 -179°; C11-C12-C13-N14 -19°; C12-C13-N14-H28 -171° | 4.6

### Cc1ccc(/N=C/c2cncnc2)c(N(C)[C@H]2CN2)c1

1: C4-C5-N6-C7 48°; N6-C7-C8-C9 3°; C5-C14-N15-C16 -62°; C14-N15-C17-C18 -141° | 0.0
2: C4-C5-N6-C7 111°; N6-C7-C8-C9 179°; C5-C14-N15-C16 -64°; C14-N15-C17-C18 -142° | 2.4
3: C4-C5-N6-C7 122°; N6-C7-C8-C9 -177°; C5-C14-N15-C16 -70°; C14-N15-C17-C18 -142° | 3.4
4: C4-C5-N6-C7 44°; N6-C7-C8-C9 -178°; C5-C14-N15-C16 -87°; C14-N15-C17-C18 64° | 5.9

### Cc1ccc(/N=C\c2cncnc2)c(N(C)[C@H]2CN2)c1

1: C4-C5-N6-C7 114°; N6-C7-C8-C9 148°; C5-C14-N15-C16 -65°; C14-N15-C17-C18 -138° | 0.0
2: C4-C5-N6-C7 116°; N6-C7-C8-C9 145°; C5-C14-N15-C16 -68°; C14-N15-C17-C18 -141° | 3.0
3: C4-C5-N6-C7 115°; N6-C7-C8-C9 -35°; C5-C14-N15-C16 -70°; C14-N15-C17-C18 -141° | 3.2
4: C4-C5-N6-C7 -117°; N6-C7-C8-C9 -148°; C5-C14-N15-C16 72°; C14-N15-C17-C18 -162° | 7.0

### Cc1ccc(/N=N/[C@H]2CCCC[C@H]2CB(O)O)cc1CO

1: C4-C5-N6-N7 -171°; N6-N7-C8-C9 142°; C12-C13-C14-B15 -175°; C13-C14-B15-O16 -76°; C14-B15-O16-H39 2°; N7 on C8 axial; C14 on C13 equatorial; hydrogen bond O16-H···N6 1.94 Å | 0.0
2: C4-C5-N6-N7 -165°; N6-N7-C8-C9 122°; C12-C13-C14-B15 -171°; C13-C14-B15-O16 -138°; C14-B15-O16-H39 179°; N7 on C8 equatorial; C14 on C13 axial; hydrogen bond O16-H···O21 2.01 Å | 0.2
3: C4-C5-N6-N7 -17°; N6-N7-C8-C9 5°; C12-C13-C14-B15 -143°; C13-C14-B15-O16 149°; C14-B15-O16-H39 -2°; N7 on C8 equatorial; C14 on C13 axial; hydrogen bond O17-H···N7 1.95 Å | 13.3
4: C4-C5-N6-N7 1°; N6-N7-C8-C9 125°; C12-C13-C14-B15 -177°; C13-C14-B15-O16 -138°; C14-B15-O16-H39 7°; N7 on C8 axial; C14 on C13 equatorial | 19.8
5: C4-C5-N6-N7 -11°; N6-N7-C8-C9 9°; C12-C13-C14-B15 -165°; C13-C14-B15-O16 58°; C14-B15-O16-H39 -180°; N7 on C8 equatorial; C14 on C13 axial | 24.2

### Cc1ccc(/N=N/[C@H]2CCCC[C@@H]2CB(O)O)cc1CO

1: C4-C5-N6-N7 -173°; N6-N7-C8-C9 139°; C12-C13-C14-B15 -64°; C13-C14-B15-O16 -75°; C14-B15-O16-H39 2°; N7 on C8 equatorial; C14 on C13 equatorial; hydrogen bond O16-H···N6 1.94 Å | 0.0
2: C4-C5-N6-N7 16°; N6-N7-C8-C9 98°; C12-C13-C14-B15 150°; C13-C14-B15-O16 28°; C14-B15-O16-H39 8°; N7 on C8 equatorial; C14 on C13 equatorial; hydrogen bond O16-H···N7 1.92 Å | 6.5
3: C4-C5-N6-N7 -166°; N6-N7-C8-C9 137°; C12-C13-C14-B15 -75°; C13-C14-B15-O16 -150°; C14-B15-O16-H39 7°; N7 on C8 equatorial; C14 on C13 equatorial | 16.6
4: C4-C5-N6-N7 6°; N6-N7-C8-C9 102°; C12-C13-C14-B15 168°; C13-C14-B15-O16 -60°; C14-B15-O16-H39 179°; N7 on C8 equatorial; C14 on C13 equatorial | 29.8
5: C4-C5-N6-N7 2°; N6-N7-C8-C9 111°; C12-C13-C14-B15 66°; C13-C14-B15-O16 -155°; C14-B15-O16-H39 -176°; N7 on C8 equatorial; C14 on C13 equatorial | 34.0